Computed bonds broken and formed (isolated molecules, 298.15 K, bond dissociation enthalpies in kcal/mol, from a machine-learned potential, ±0.5 kcal/mol)

C#Cc1cc(C(N)=O)n[nH]1 + water (O) → C#Cc1cc(O)n[nH]1 + formamide (NC=O): ΔH 15.7 kcal/mol
  broken: C-C in C#Cc1cc(C(N)=O)n[nH]1 108.4, O-H in water (O) 118.6
  formed: C-O in C#Cc1cc(O)n[nH]1 117.5, C-H in formamide (NC=O) 93.8